Calculated reaction energies (gas phase, 298.15 K, ±3 kJ/mol):

| reaction | type | ΔH (kJ/mol) |
| --- | --- | --- |
| CCC(=O)N(C)COC(C)=O + water, O -> propionic acid, CCC(=O)O + CNCOC(C)=O | hydrolysis of the C(=O)-N bond | 6.7 |
| CCC(=O)N(C)COC(C)=O + water, O -> acetic acid, CC(=O)O + CCC(=O)N(C)CO | hydrolysis of the C(=O)-O bond | 4.6 |
| COC(=O)C(O)C(=O)CO + methane, C -> methanol, CO + COC(=O)C(O)C(C)=O | exchange of groups with methane | 23.2 |
| COC(=O)C(O)C(=O)CO + hydroxylamine, NO -> COC(=O)C(O)C(CO)=NO + water, O | oxime formation | -35.6 |
| CC(=O)NCC(CN)OC(C)=O + water, O -> acetic acid, CC(=O)O + CC(=O)OC(CN)CN | hydrolysis of the C(=O)-N bond | 34.7 |
| OB(O)C=CCCl + hydrogen bromide, Br -> OB(O)CC(Br)CCl | addition of hydrogen bromide to the C=C bond | -73.4 |
| OB(O)C=CCCl + chlorine, ClCl -> OB(O)C=CC(Cl)Cl + hydrogen chloride, Cl | chlorination of a saturated carbon | -111.2 |
| NNc1cn[nH]n1 + chlorine, ClCl -> NNc1n[nH]nc1Cl + hydrogen chloride, Cl | chlorination of the aromatic ring | -111.1 |
| NNc1cn[nH]n1 + nitric acid, O[N+](=O)[O-] -> NNc1n[nH]nc1[N+](=O)[O-] + water, O | nitration of the aromatic ring with nitric acid | -112.4 |
| ClCC=CC1CC1c1ccc(Cl)cc1 + water, O -> OCC=CC1CC1c1ccc(Cl)cc1 + hydrogen chloride, Cl | exchange of chlorine for hydroxyl | 25.7 |
| ClCC=CC1CC1c1ccc(Cl)cc1 + hydrogen chloride, Cl -> ClCCC(Cl)C1CC1c1ccc(Cl)cc1 | addition of hydrogen chloride to the C=C bond | -66.6 |
| CC(C)CCS + methane, C -> propane, CCC + CCCS | exchange of groups with methane | 17.0 |
| CC(C)CCS + chlorine, ClCl -> CC(C)CC(S)Cl + hydrogen chloride, Cl | chlorination of a saturated carbon | -122.0 |
| NN=CC(F)(F)F + methane, C -> CC=NN + fluoroform, FC(F)F | exchange of groups with methane | 9.9 |
| NN=CC(F)(F)F + hydrogen, [H][H] -> NNCC(F)(F)F | hydrogenation of the C=N bond | -85.3 |
| N=C(N)Cc1cccs1 + hydrogen, [H][H] -> NC(N)Cc1cccs1 | hydrogenation of the C=N bond | -54.4 |
| N=C(N)Cc1cccs1 + methane, C -> CC(=N)N + 2-methylthiophene, Cc1cccs1 | exchange of groups with methane | 10.3 |
| C#Cc1cccc(C(F)(F)F)c1 + methane, C -> acetylene, C#C + Cc1cccc(C(F)(F)F)c1 | exchange of groups with methane | 29.9 |
| C#Cc1cccc(C(F)(F)F)c1 + nitric acid, O[N+](=O)[O-] -> C#Cc1ccc([N+](=O)[O-])c(C(F)(F)F)c1 + water, O | nitration of the aromatic ring with nitric acid | -89.3 |
| C#Cc1ccc(-c2ccc(OC)cc2)s1 + chlorine, ClCl -> C#Cc1sc(-c2ccc(OC)cc2)cc1Cl + hydrogen chloride, Cl | chlorination of the aromatic ring | -115.8 |
| C#Cc1ccc(-c2ccc(OC)cc2)s1 + chlorine, ClCl -> C#Cc1ccc(-c2ccc(OC)c(Cl)c2)s1 + hydrogen chloride, Cl | chlorination of the aromatic ring | -114.9 |